Calculated conformers (gas phase, atoms numbered as in the SMILES, hydrogens last, ±0.1 kcal/mol)

**C1CC[C@H](CO[C@H]2CCOCCN2)CSC1**

conformer: shape | relative energy (kcal/mol)
- 1: C3-C4-C5-O6 171°; C4-C5-O6-C7 167°; C5-O6-C7-C8 156° | 0.00
- 2: C3-C4-C5-O6 -61°; C4-C5-O6-C7 174°; C5-O6-C7-C8 71° | 0.07
- 3: C3-C4-C5-O6 55°; C4-C5-O6-C7 -179°; C5-O6-C7-C8 166° | 0.36
- 4: C3-C4-C5-O6 172°; C4-C5-O6-C7 -89°; C5-O6-C7-C8 163° | 0.39
- 5: C3-C4-C5-O6 173°; C4-C5-O6-C7 -87°; C5-O6-C7-C8 150° | 1.04

**C1CC[C@H](CO[C@@H]2CCOCCN2)CSC1**

- 1: C3-C4-C5-O6 -60°; C4-C5-O6-C7 -177°; C5-O6-C7-C8 -166° | 0.00
- 2: C3-C4-C5-O6 62°; C4-C5-O6-C7 88°; C5-O6-C7-C8 -163° | 0.66
- 3: C3-C4-C5-O6 -61°; C4-C5-O6-C7 -177°; C5-O6-C7-C8 -70° | 0.75
- 4: C3-C4-C5-O6 -62°; C4-C5-O6-C7 -174°; C5-O6-C7-C8 -165° | 1.53
- 5: C3-C4-C5-O6 62°; C4-C5-O6-C7 -176°; C5-O6-C7-C8 -165° | 1.59

**NCc1ccc2ccncc2c1**

- 1: H13-N1-C2-C3 66°; N1-C2-C3-C4 53° | 0.00
- 2: H13-N1-C2-C3 -174°; N1-C2-C3-C4 -163° | 0.29
- 3: H13-N1-C2-C3 61°; N1-C2-C3-C4 -72° | 0.43

**O=C/C=C/n1nnnc1OC(F)(F)F**

- 1: O1-C2-C3-C4 -180°; C3-C4-N5-N6 0°; N8-C9-O10-C11 1°; C9-O10-C11-F12 180° | 0.00
- 2: O1-C2-C3-C4 180°; C3-C4-N5-N6 -180°; N8-C9-O10-C11 0°; C9-O10-C11-F12 61° | 0.15
- 3: O1-C2-C3-C4 -1°; C3-C4-N5-N6 -1°; N8-C9-O10-C11 3°; C9-O10-C11-F12 179° | 0.60
- 4: O1-C2-C3-C4 0°; C3-C4-N5-N6 180°; N8-C9-O10-C11 1°; C9-O10-C11-F12 180° | 1.40